Calculated effects of one substituent (isolated molecules, 298.15 K, ±0.5 kcal/mol):

Addition of hydrogen cyanide to the carbonyl group with C#N:

| substituent | molecule | product | reaction enthalpy (kcal/mol) |
| --- | --- | --- | --- |
| methoxycarbonyl | COC(=O)CC(=O)c1cccc(OC)c1 | COC(=O)CC(O)(C#N)c1cccc(OC)c1 | -10.7 |
| carboxy | COc1cccc(C(=O)CC(=O)O)c1 | COc1cccc(C(O)(C#N)CC(=O)O)c1 | -9.9 |
| bromo | COc1cccc(C(=O)CBr)c1 | COc1cccc(C(O)(C#N)CBr)c1 | -9.7 |
| ethynyl | C#CCC(=O)c1cccc(OC)c1 | C#CCC(O)(C#N)c1cccc(OC)c1 | -9.2 |
| carbamoyl | COc1cccc(C(=O)CC(N)=O)c1 | COc1cccc(C(O)(C#N)CC(N)=O)c1 | -9.2 |

Proton affinity:

| substituent | molecule | product | proton affinity (kcal/mol) |
| --- | --- | --- | --- |
| nitro | CSN1CCOC([N+](=O)[O-])C1 | CS[NH+]1CCOC([N+](=O)[O-])C1 | 211.8 |
| amino | CSN1CCOC(N)C1 | CS[NH+]1CCOC(N)C1 | 219.3 |
| phenyl | CSN1CCOC(c2ccccc2)C1 | CS[NH+]1CCOC(c2ccccc2)C1 | 220.4 |
| methoxy | COC1CN(SC)CCO1 | COC1C[NH+](SC)CCO1 | 222.4 |
| carbamoyl | CSN1CCOC(C(N)=O)C1 | CS[NH+]1CCOC(C(N)=O)C1 | 223.7 |

| substituent | molecule | product | proton affinity (kcal/mol) |
| --- | --- | --- | --- |
| chloro | Clc1ccc(C2CC2)nn1 | Clc1ccc(C2CC2)[nH+]n1 | 221.3 |
| methoxycarbonyl | COC(=O)c1ccc(C2CC2)nn1 | COC(=O)c1ccc(C2CC2)[nH+]n1 | 224.4 |
| hydroxy | Oc1ccc(C2CC2)nn1 | Oc1ccc(C2CC2)[nH+]n1 | 225.7 |
| mercapto | Sc1ccc(C2CC2)nn1 | Sc1ccc(C2CC2)[nH+]n1 | 225.8 |
| vinyl | C=Cc1ccc(C2CC2)nn1 | C=Cc1ccc(C2CC2)[nH+]n1 | 228.9 |